Calculated conformers of COC(=O)/C=C\N(C)C[C@H]1CO1 (gas phase, atoms numbered as in the SMILES, hydrogens last, from a machine-learned potential, ±0.004 eV)

conformer: shape | ΔE (eV)
1: C1-O2-C3-O4 1°; O2-C3-C5-C6 -178°; C5-C6-N7-C8 -173°; C6-N7-C9-C10 -114°; N7-C9-C10-C11 -147° | 0.000
2: C1-O2-C3-O4 0°; O2-C3-C5-C6 -180°; C5-C6-N7-C8 176°; C6-N7-C9-C10 98°; N7-C9-C10-C11 -23° | 0.012
3: C1-O2-C3-O4 0°; O2-C3-C5-C6 -171°; C5-C6-N7-C8 16°; C6-N7-C9-C10 100°; N7-C9-C10-C11 96° | 0.076
4: C1-O2-C3-O4 -1°; O2-C3-C5-C6 170°; C5-C6-N7-C8 -16°; C6-N7-C9-C10 -109°; N7-C9-C10-C11 -151° | 0.077
5: C1-O2-C3-O4 -1°; O2-C3-C5-C6 173°; C5-C6-N7-C8 158°; C6-N7-C9-C10 -140°; N7-C9-C10-C11 -154° | 0.094